Distorted molecules, calculated positions (pm), relaxed positions (pm), forces (nN, ±0.014) and work on the way back, half of force times distance (zJ). Atoms in the order of the SMILES, hydrogens last

N#CC/C=C/C=C\C(N)=O:

atom x y z x0 y0 z0 Fx Fy Fz work
N1 348.1 -262.3 232.4 346.8 -265.9 230.9 -5.025 1.498 -6.811 6
C2 276.1 -244.3 136.5 276.5 -251.6 140.2 6.061 -3.023 7.455 26
C3 182.3 -229.2 26.6 185.1 -233.6 27.0 2.373 -3.278 0.031 11
C4 75.1 -150.1 80.4 59.0 -163.4 68.2 -8.405 -7.173 3.001 97
C5 8.6 -55.0 17.5 15.1 -51.9 8.3 10.808 1.791 -6.515 68
C6 -96.8 3.0 67.1 -107.9 12.6 50.5 0.916 20.243 -16.754 231
C7 -152.5 139.0 0.9 -162.1 124.5 -0.5 -4.314 -13.838 12.209 112
C8 -104.2 206.0 -104.7 -105.5 204.0 -112.5 16.376 -13.445 -4.862 22
N9 -161.7 304.5 -133.2 -173.9 318.9 -138.1 -13.733 28.404 -8.430 309
O10 -3.4 168.1 -177.8 -8.2 171.5 -178.5 -2.359 0.574 2.788 6
H11 171.4 -326.0 -34.5 162.7 -332.7 -13.0 -1.185 1.525 2.488 27
H12 234.4 -175.9 -43.9 236.2 -177.3 -50.9 1.987 3.020 -2.944 10
H13 -8.9 -212.2 145.1 3.0 -207.6 149.9 4.352 2.150 -0.862 29
H14 69.0 -5.0 -67.7 70.2 -6.7 -72.9 -2.450 -0.810 1.894 -6
H15 -149.9 -31.5 128.6 -160.2 -34.8 132.9 -12.006 -7.790 14.651 106
H16 -263.7 156.4 33.7 -254.2 161.1 43.2 3.768 0.090 -0.643 15
H17 -249.2 348.6 -85.1 -246.1 352.0 -77.2 3.800 -2.950 -1.146 -4
H18 -129.1 392.5 -210.8 -136.4 381.0 -207.4 -0.968 -6.993 4.449 51

Sum of the work: 1116 zJ. Energy above the relaxed shape: 1108 zJ

FC(F)(F)O/C=C(\Oc1ccccc1)C1CC1:

atom x y z x0 y0 z0 Fx Fy Fz work
F1 281.0 151.9 294.6 282.0 156.8 296.0 2.097 4.349 1.706 13
C2 239.0 42.5 248.0 239.6 44.6 236.8 2.973 0.333 -9.899 57
F3 143.0 3.5 313.3 138.6 -1.9 310.4 -5.598 -3.747 4.358 16
F4 341.9 -44.6 244.4 337.6 -43.3 238.6 -2.412 1.002 -0.553 7
O5 190.6 67.0 104.0 204.5 65.2 108.5 7.755 -6.367 4.415 70
C6 96.7 152.2 86.2 100.7 155.3 89.7 -3.025 3.527 1.200 2
C7 7.0 140.1 -9.4 19.3 141.0 -14.7 6.523 -7.855 -3.734 46
O8 39.3 29.9 -111.3 36.1 39.0 -105.1 -3.102 2.990 4.671 33
C9 4.2 -102.4 -65.6 10.9 -90.4 -64.4 -3.084 17.201 8.340 98
C10 61.8 -182.1 -135.6 59.5 -190.2 -148.1 6.946 -20.627 -13.732 161
C11 32.3 -329.2 -127.8 34.9 -323.2 -116.7 -2.882 8.991 8.946 73
C12 -35.2 -362.5 -9.4 -37.5 -356.5 -2.6 -2.052 1.602 1.047 11
C13 -85.3 -260.7 79.5 -85.5 -255.5 79.8 1.524 2.298 0.571 6
C14 -50.1 -123.0 57.9 -61.9 -121.7 49.6 -5.288 -2.837 2.217 20
C15 -85.7 231.1 -45.1 -88.5 235.9 -46.1 -6.960 3.464 -3.510 20
C16 -218.6 182.4 -116.5 -215.9 184.0 -108.1 0.705 -6.198 2.458 6
C17 -123.9 264.4 -185.5 -120.9 265.5 -190.3 3.905 0.956 -7.963 25
H18 96.7 238.1 149.0 92.9 236.8 159.9 -0.437 1.046 0.851 5
H19 124.6 -162.8 -221.2 115.8 -162.3 -235.8 -0.184 1.341 0.176 0
H20 76.7 -396.6 -182.9 72.9 -400.9 -181.5 3.317 -5.032 -4.835 1
H21 -67.2 -458.1 29.6 -56.0 -460.1 22.0 0.684 -0.915 -1.343 10
H22 -143.3 -287.5 171.3 -142.0 -280.3 168.5 1.137 0.150 -1.584 3
H23 -90.7 -35.7 117.8 -99.0 -43.5 114.0 1.042 -2.340 -1.031 7
H24 -95.3 311.5 21.4 -97.6 317.9 23.6 -0.493 1.498 1.502 7
H25 -229.3 64.7 -122.1 -220.7 78.2 -128.8 1.108 4.171 -0.786 36
H26 -307.7 220.1 -80.6 -308.2 229.4 -75.8 -2.498 1.772 1.018 11
H27 -60.9 210.9 -274.9 -63.1 213.2 -264.8 -2.388 2.133 3.901 25
H28 -151.4 371.4 -218.8 -148.0 367.1 -214.6 0.692 -2.905 1.597 11

Sum of the work: 780 zJ. Energy above the relaxed shape: 776 zJ

COC[C@@](N)(O)CN(C)C:

atom x y z x0 y0 z0 Fx Fy Fz work
C1 -259.0 -16.6 272.6 -264.6 -23.8 264.2 3.800 -2.761 -0.918 3
O2 -180.7 -9.3 146.5 -189.3 -14.5 145.3 -0.573 -3.044 3.405 8
C3 -75.0 -111.0 153.4 -71.1 -91.9 151.7 4.038 9.038 0.379 94
C4 -5.7 -101.5 14.0 -4.4 -87.8 15.0 -9.202 8.920 1.741 56
N5 94.0 -181.3 19.0 105.1 -179.8 15.6 13.770 0.437 -3.597 83
O6 -113.7 -126.4 -86.4 -101.9 -127.0 -82.1 7.510 -3.375 -1.697 42
C7 49.3 49.4 -6.7 50.3 52.4 -13.5 -2.519 -3.658 -8.567 22
N8 133.2 58.5 -135.3 134.9 57.8 -132.0 2.890 -2.527 5.473 12
C9 225.4 169.3 -116.2 229.7 167.4 -121.6 1.264 -0.461 -5.752 19
C10 62.5 64.7 -254.4 57.2 72.0 -254.3 -5.055 4.428 -1.422 29
H11 -288.8 -126.3 284.5 -295.3 -127.1 282.9 0.392 2.481 0.355 -3
H12 -196.1 19.8 361.0 -207.0 11.9 349.9 -1.429 -0.879 -1.931 22
H13 -342.6 43.5 254.6 -352.8 38.4 251.8 -1.962 1.393 0.113 6
H14 13.4 -58.5 224.6 -3.2 -53.1 228.1 -3.648 -2.908 -2.059 19
H15 -101.4 -207.2 190.1 -95.2 -196.1 175.9 -0.873 -1.315 0.039 -10
H16 178.7 -161.1 -46.3 164.2 -159.4 -64.2 -3.580 0.226 2.103 7
H17 79.8 -272.0 9.2 70.3 -274.3 7.3 -2.057 -7.984 -0.167 19
H18 -189.3 -87.3 -57.1 -184.3 -84.4 -56.2 -4.910 2.932 2.465 -7
H19 -24.6 121.1 -33.9 -33.6 123.1 -19.5 -2.500 0.375 0.937 18
H20 106.7 91.8 63.7 111.4 80.6 72.3 3.194 1.064 4.864 22
H21 285.0 174.7 -224.0 293.7 168.4 -209.7 -1.525 0.200 4.841 27
H22 173.1 264.9 -105.5 180.0 265.4 -114.5 -0.268 0.368 -0.058 -1
H23 288.4 154.6 -29.1 292.6 154.0 -33.7 0.478 -0.228 -0.417 2
H24 6.4 172.9 -252.5 0.3 166.4 -255.2 0.762 -3.262 -0.737 9
H25 -12.9 -14.2 -269.6 -12.3 -10.6 -263.9 0.559 0.624 0.862 4
H26 120.2 68.4 -344.7 124.8 72.0 -339.7 1.444 -0.084 -0.258 3

Sum of the work: 508 zJ. Energy above the relaxed shape: 510 zJ